Computed reaction thermochemistry (isolated molecules, 298.15 K, from a machine-learned potential, ±0.7 kcal/mol):

reaction,type,ΔH (kcal/mol)
CSCNC(=O)OCS + ClCl → O=C(NCSCCl)OCS + Cl,chlorination of a saturated carbon,-26.3
CSCNC(=O)OCS + OO → CS(=O)CNC(=O)OCS + O,oxidation of the sulfur atom with hydrogen peroxide,-51.8
CSCNC(=O)OCS + O → CSCNC(=O)O + OCS,hydrolysis of the C(=O)-O bond,3.4
CSCNC(=O)OCS + O → CSCN + O=C(O)OCS,hydrolysis of the C(=O)-N bond,9.1
CSCNC(=O)OCS + ClCl → CSC(Cl)NC(=O)OCS + Cl,chlorination of a saturated carbon,-27.3
CSCNC(=O)OC[N+](=O)[O-] + O → CSCNC(=O)O + O=[N+]([O-])CO,hydrolysis of the C(=O)-O bond,1.3
CSCNC(=O)OC[N+](=O)[O-] + OO → CS(=O)CNC(=O)OC[N+](=O)[O-] + O,oxidation of the sulfur atom with hydrogen peroxide,-52.2
CSCNC(=O)OC[N+](=O)[O-] + ClCl → CSCNC(=O)OC(Cl)[N+](=O)[O-] + Cl,chlorination of a saturated carbon,-23.0
CSCNC(=O)OC[N+](=O)[O-] + ClCl → O=C(NCSCCl)OC[N+](=O)[O-] + Cl,chlorination of a saturated carbon,-26.5
CSCNC(=O)OC[N+](=O)[O-] + O → CSCN + O=C(O)OC[N+](=O)[O-],hydrolysis of the C(=O)-N bond,10.9
CSCNC(=O)OC[N+](=O)[O-] + 3 [H][H] → CSCNC(=O)OCN + 2 O,reduction of the nitro group with hydrogen,-108.9
CSCOC(=O)NCC(=O)O → CNC(=O)OCSC + O=C=O,loss of carbon dioxide,-5.8
CSCOC(=O)NCC(=O)O + O → CSCO + O=C(O)CNC(=O)O,hydrolysis of the C(=O)-O bond,1.2
CSCOC(=O)NCC(=O)O + OO → CS(=O)COC(=O)NCC(=O)O + O,oxidation of the sulfur atom with hydrogen peroxide,-49.8
CSCOC(=O)NCC(=O)O + CO → COC(=O)CNC(=O)OCSC + O,esterification with methanol,-5.1
CSCOC(=O)NCC(=O)O + O → CSCOC(=O)O + NCC(=O)O,hydrolysis of the C(=O)-N bond,8.2
CSCOC(=O)NCC(=O)O + ClCl → CSC(Cl)OC(=O)NCC(=O)O + Cl,chlorination of a saturated carbon,-27.6
CSCOC(=O)NCC(=O)O + ClCl → CSCOC(=O)NC(Cl)C(=O)O + Cl,chlorination of a saturated carbon,-26.5
CSCOC(=O)NCC(=O)O + CN → CNC(=O)CNC(=O)OCSC + O,condensation of the acid with methylamine,-8.1
CSCOC(=O)NCC(C)(C)C + ClCl → CSCOC(=O)NC(Cl)C(C)(C)C + Cl,chlorination of a saturated carbon,-29.6
CSCOC(=O)NCC(C)(C)C + OO → CS(=O)COC(=O)NCC(C)(C)C + O,oxidation of the sulfur atom with hydrogen peroxide,-48.9
CSCOC(=O)NCC(C)(C)C + C → CC + CSCOC(=O)NCC(C)C,exchange of groups with methane,5.6
CSCOC(=O)NCC(C)(C)C + ClCl → CSC(Cl)OC(=O)NCC(C)(C)C + Cl,chlorination of a saturated carbon,-27.8
CSCOC(=O)NCC(C)(C)C + O → CC(C)(C)CN + CSCOC(=O)O,hydrolysis of the C(=O)-N bond,11.4
CSCOC(=O)NCC(C)(C)C + O → CC(C)(C)CNC(=O)O + CSCO,hydrolysis of the C(=O)-O bond,2.1
CSCOC(=O)NCC(C)(C)C + C → CC(C)(C)C + CNC(=O)OCSC,exchange of groups with methane,6.4
CSCOC(=O)NCC1CC1 + [H][H] → CSCOC(=O)NCC(C)C,opening of the three-membered ring with hydrogen,-38.5
CSCOC(=O)NCC1CC1 + O → CSCO + O=C(O)NCC1CC1,hydrolysis of the C(=O)-O bond,1.6
CSCOC(=O)NCC1CC1 + O → CSCOC(=O)O + NCC1CC1,hydrolysis of the C(=O)-N bond,10.1
CSCOC(=O)NCC1CC1 + C → CC1CC1 + CNC(=O)OCSC,exchange of groups with methane,5.9
CSCOC(=O)NCC1CC1 + [H][H] → CCCCNC(=O)OCSC,opening of the three-membered ring with hydrogen,-36.2
CSCOC(=O)NCC1CC1 + ClCl → CSCOC(=O)NCC1(Cl)CC1 + Cl,chlorination of a saturated carbon,-31.5
CSCOC(=O)NCC1CC1 + OO → CS(=O)COC(=O)NCC1CC1 + O,oxidation of the sulfur atom with hydrogen peroxide,-49.4
CSCOC(=O)NCC1CC1 + ClCl → CSCOC(=O)NC(Cl)C1CC1 + Cl,chlorination of a saturated carbon,-30.9
CSCOC(=O)NCCc1ccccc1 + O → CSCOC(=O)O + NCCc1ccccc1,hydrolysis of the C(=O)-N bond,9.8
CSCOC(=O)NCCc1ccccc1 + O[N+](=O)[O-] → CSCOC(=O)NCCc1ccc([N+](=O)[O-])cc1 + O,nitration of the aromatic ring with nitric acid,-30.0
CSCOC(=O)NCCc1ccccc1 + ClCl → CSC(Cl)OC(=O)NCCc1ccccc1 + Cl,chlorination of a saturated carbon,-28.2
CSCOC(=O)NCCc1ccccc1 + C → CCc1ccccc1 + CNC(=O)OCSC,exchange of groups with methane,6.2
CSCOC(=O)NCCc1ccccc1 + ClCl → CSCOC(=O)NC(Cl)Cc1ccccc1 + Cl,chlorination of a saturated carbon,-31.5
CSCOC(=O)NCCc1ccccc1 + O → CSCO + O=C(O)NCCc1ccccc1,hydrolysis of the C(=O)-O bond,1.0
CSCOC(=O)NCCc1ccccc1 + ClCl → CSCOC(=O)NCCc1ccc(Cl)cc1 + Cl,chlorination of the aromatic ring,-30.9
CSCOC(=O)NCCc1ccccc1 + C → CCNC(=O)OCSC + Cc1ccccc1,exchange of groups with methane,3.0
CSCOC(=O)NCCl + ClCl → O=C(NCCl)OCSCCl + Cl,chlorination of a saturated carbon,-26.6
CSCOC(=O)NCCl + ClCl → CSCOC(=O)NC(Cl)Cl + Cl,chlorination of a saturated carbon,-25.1
CSCOC(=O)NCCl + O → CSCOC(=O)NCO + Cl,exchange of chlorine for hydroxyl,0.4
CSCOC(=O)NCCl + OO → CS(=O)COC(=O)NCCl + O,oxidation of the sulfur atom with hydrogen peroxide,-48.8
CSCOC(=O)NCCl + O → CSCOC(=O)O + NCCl,hydrolysis of the C(=O)-N bond,4.8
CSCOC(=O)NCCl + O → CSCO + O=C(O)NCCl,hydrolysis of the C(=O)-O bond,1.1
CSCOC(=O)NCF + OO → CS(=O)COC(=O)NCF + O,oxidation of the sulfur atom with hydrogen peroxide,-48.5
CSCOC(=O)NCF + O → CSCOC(=O)O + NCF,hydrolysis of the C(=O)-N bond,4.5
CSCOC(=O)NCF + ClCl → CSCOC(=O)NC(F)Cl + Cl,chlorination of a saturated carbon,-28.5
CSCOC(=O)NCF + O → CSCO + O=C(O)NCF,hydrolysis of the C(=O)-O bond,1.0
CSCOC(=O)NCF + ClCl → O=C(NCF)OCSCCl + Cl,chlorination of a saturated carbon,-26.0